## Electron affinities of radicals, computed (isolated molecules, 298.15 K, ±3 kJ/mol)

radical: anion | electron affinity (kJ/mol)
CC1C(=O)NC(=O)C1c1ccc([NH])cc1: CC1C(=O)NC(=O)C1c1ccc([NH-])cc1 | 190
C[C]1C(=O)NC(=O)C1c1ccc(N)cc1: C[C-]1C(=O)NC(=O)C1c1ccc(N)cc1 | 197
CC1[C](c2ccc(N)cc2)C(=O)NC1=O: CC1C(=O)NC(=O)[C-]1c1ccc(N)cc1 | 199
CC1C(=O)[N]C(=O)C1c1ccc(N)cc1: CC1C(=O)[N-]C(=O)C1c1ccc(N)cc1 | 393